Distorted molecules, calculated positions (bohr) and forces (hartree/bohr, ±0.00018). Atoms in the order of the SMILES, hydrogens last

**CC[C@@H]1C=C[C@@H]([C@H]2CO2)C=C1**

Energy above the relaxed shape: 0.0124 hartree

{"atoms": ["C", "C", "C", "C", "C", "C", "C", "C", "O", "C", "C", "H", "H", "H", "H", "H", "H", "H", "H", "H", "H", "H", "H", "H", "H"],
 "positions": [[5.598, -0.416, 0.912], [4.852, 2.237, 0.096], [1.989, 2.56, -0.329], [0.534, 2.118, 2.062], [-1.29, 0.403, 2.317], [-2.17, -1.277, 0.211], [-4.915, -1.11, -0.17], [-6.596, -3.037, -0.934], [-6.607, -2.063, 1.591], [-0.748, -0.821, -2.197], [1.076, 0.899, -2.437], [5.03, -1.808, -0.493], [4.694, -0.923, 2.691], [7.635, -0.559, 1.167], [5.828, 2.732, -1.654], [5.457, 3.607, 1.517], [1.707, 4.532, -0.901], [1.056, 3.275, 3.672], [-2.255, 0.188, 4.111], [-1.935, -3.254, 0.786], [-5.535, 0.97, -0.783], [-5.766, -4.897, -1.127], [-8.312, -2.699, -1.994], [-1.285, -1.959, -3.814], [2.013, 1.122, -4.246]],
 "forces": [[0.0001, 0.0001, 0.0004], [-0.0004, 0.0002, -0.0001], [0.0001, -0.0001, -0.0004], [0.0008, 0.0006, -0.0007], [-0.0036, -0.0004, 0.0007], [0.0186, -0.0165, 0.0069], [-0.0194, 0.1106, -0.027], [-0.012, -0.0317, -0.0086], [-0.0041, -0.0161, 0.0173], [-0.0021, 0.0, -0.0013], [-0.0004, 0.0003, 0.0013], [0.0, -0.0003, -0.0003], [0.0, 0.0, 0.0], [0.0001, 0.0, 0.0], [0.0001, 0.0, -0.0001], [0.0, -0.0001, 0.0], [0.0, -0.0002, 0.0001], [-0.0001, -0.0003, 0.0], [0.0004, 0.0002, -0.0004], [0.0085, -0.0026, 0.0019], [0.0153, -0.0422, 0.0103], [-0.0048, -0.0043, 0.0017], [0.0032, 0.003, -0.0016], [0.0, 0.0, 0.0], [0.0, -0.0003, -0.0001]]}

**CC(=O)C[C@H](Br)CC(F)(F)F**

Energy above the relaxed shape: 0.0114 hartree

{"atoms": ["C", "C", "O", "C", "C", "Br", "C", "C", "F", "F", "F", "H", "H", "H", "H", "H", "H", "H", "H"],
 "positions": [[4.964, 0.039, 1.164], [2.235, 0.226, 1.857], [1.346, 1.852, 3.146], [0.465, -1.811, 0.909], [-2.192, -1.157, 1.047], [-4.308, -4.106, 0.077], [-3.11, 1.186, -0.435], [-2.196, 1.539, -3.081], [0.36, 1.898, -3.06], [-3.293, 3.443, -4.187], [-2.536, -0.532, -4.573], [5.192, 0.444, -0.747], [6.047, 1.469, 2.271], [5.666, -1.832, 1.558], [0.996, -2.184, -1.015], [0.864, -3.534, 1.96], [-2.812, -0.773, 3.01], [-2.544, 2.82, 0.623], [-5.226, 1.185, -0.432]],
 "forces": [[0.0057, 0.0149, 0.0435], [-0.0094, -0.0189, -0.0058], [-0.0012, 0.0297, 0.019], [0.0383, -0.0132, -0.0098], [-0.0523, 0.018, 0.0118], [0.0064, 0.0042, 0.0021], [-0.0253, -0.0141, 0.0075], [0.0199, -0.0364, 0.0], [-0.0097, 0.0074, -0.0044], [-0.0031, 0.0164, -0.0089], [-0.0016, 0.0126, 0.0092], [0.0036, 0.0046, -0.0364], [-0.0086, -0.0129, -0.0079], [0.0032, -0.0066, -0.0002], [0.0028, -0.0073, -0.0111], [0.0, -0.0018, 0.0016], [0.0065, -0.0056, -0.0113], [0.0059, 0.01, 0.0039], [0.0189, -0.001, -0.003]]}

**Cc1ccc(C(=O)CC(=O)P(C)C)cc1**

Energy above the relaxed shape: 0.2110 hartree

{"atoms": ["C", "C", "C", "C", "C", "C", "O", "C", "C", "O", "P", "C", "C", "C", "C", "H", "H", "H", "H", "H", "H", "H", "H", "H", "H", "H", "H", "H", "H", "H"],
 "positions": [[8.019, 0.315, -4.368], [5.803, 0.893, -3.211], [5.348, 0.159, -0.635], [2.743, 0.801, 0.65], [1.117, 1.748, -1.071], [-1.456, 2.644, -0.04], [-3.065, 3.266, -1.362], [-2.105, 1.926, 2.861], [-2.401, -0.792, 3.199], [-1.049, -2.127, 4.814], [-4.582, -2.647, 1.345], [-7.131, -0.645, 1.588], [-5.504, -5.179, 3.358], [1.668, 2.382, -3.586], [3.854, 1.981, -4.759], [9.071, -1.153, -3.64], [8.114, -0.299, -6.289], [9.685, 1.862, -4.227], [6.681, -0.664, 0.302], [2.833, 0.158, 2.306], [-0.32, 2.646, 3.99], [-3.609, 3.094, 3.408], [-8.934, -1.77, 0.719], [-6.99, 1.454, 0.419], [-7.624, -0.061, 3.489], [-6.644, -6.436, 2.785], [-5.893, -4.485, 5.205], [-3.897, -6.236, 3.913], [0.222, 3.45, -4.677], [4.302, 2.301, -6.453]],
 "forces": [[0.1438, 0.0266, -0.0454], [-0.0977, -0.0009, 0.0644], [-0.1352, 0.0867, -0.0732], [0.1226, 0.0046, -0.1878], [-0.0441, 0.0377, 0.0354], [0.0617, -0.0754, 0.0576], [-0.0752, 0.0466, -0.0608], [0.0903, 0.0405, -0.01], [0.0441, -0.0879, 0.0746], [-0.042, 0.0607, -0.058], [0.0344, -0.01, -0.0333], [-0.0892, 0.0646, -0.053], [0.0944, 0.0789, 0.0625], [-0.0523, 0.0304, -0.018], [0.0156, -0.0484, 0.1608], [0.0162, -0.0388, 0.0342], [-0.0171, 0.009, -0.0211], [-0.0413, -0.021, -0.0055], [0.0791, -0.0498, 0.0591], [-0.0214, -0.0397, 0.1381], [-0.0367, -0.0192, -0.015], [-0.0278, 0.0089, 0.0056], [0.0404, 0.0314, 0.0202], [0.0, -0.0667, 0.0275], [-0.0024, -0.0039, 0.0064], [-0.0966, -0.0829, -0.0521], [-0.0211, 0.0109, 0.0151], [0.0284, -0.0109, -0.0065], [0.0039, -0.0146, 0.0143], [0.0251, 0.0323, -0.136]]}

**N/N=C\S**

Energy above the relaxed shape: 0.0055 hartree

{"atoms": ["N", "N", "C", "S", "H", "H", "H", "H"],
 "positions": [[0.585, 0.691, -2.227], [1.915, -0.322, -0.211], [0.73, -0.648, 1.849], [-2.581, -0.138, 2.439], [1.601, 0.333, -3.713], [-1.198, -0.22, -2.341], [1.785, -1.354, 3.562], [-2.819, 1.687, 0.78]],
 "forces": [[-0.0457, -0.0134, 0.0318], [0.0042, 0.0054, 0.0051], [0.0008, -0.0092, 0.029], [0.0134, -0.0118, 0.0063], [0.0163, -0.0063, -0.0332], [0.0257, 0.0155, -0.0036], [-0.0124, 0.0078, -0.0251], [-0.0021, 0.012, -0.0102]]}